# Proton affinities (computed, gas phase, 298.15 K, machine-learned potential, ±2 kJ/mol)

## COC1CCCC(C(C)=O)N1

ion formed,atom,proton affinity (kJ/mol)
COC1CCCC(C(C)=O)[NH2+]1,N,959.0

## COC1CCCC(C(C)C)N1

ion formed,atom,proton affinity (kJ/mol)
COC1CCCC(C(C)C)[NH2+]1,N,964.0

## COC1CCCC(C(N)=O)N1

ion formed,atom,proton affinity (kJ/mol)
COC1CCCC(C(N)=O)[NH2+]1,N,951.5
COC1CCCC(C(N)=[OH+])N1,O,901.6

## COC1CCCC(C2CC2)N1

ion formed,atom,proton affinity (kJ/mol)
COC1CCCC(C2CC2)[NH2+]1,N,966.3

## COC1CCCC(CN)N1

ion formed,atom,proton affinity (kJ/mol)
COC1CCCC(CN)[NH2+]1,N,985.5
COC1CCCC(C[NH3+])N1,N,957.2

## COC1CCCC(Cc2ccccc2)N1

ion formed,atom,proton affinity (kJ/mol)
COC1CCCC(Cc2ccccc2)[NH2+]1,N,966.6

## COC1CCCC(Cl)N1

ion formed,atom,proton affinity (kJ/mol)
COC1CCCC(Cl)[NH2+]1,N,907.3

## COC1CCCC(F)N1

ion formed,atom,proton affinity (kJ/mol)
COC1CCCC(F)[NH2+]1,N,902.7

## COC1CCCC(NC(C)=O)N1

ion formed,atom,proton affinity (kJ/mol)
COC1CCCC(NC(C)=O)[NH2+]1,N,983.2
COC1CCCC(NC(C)=[OH+])N1,O,949.2

## COC1CCCC(O)N1

ion formed,atom,proton affinity (kJ/mol)
COC1CCCC(O)[NH2+]1,N,929.9

## COC1CCCC(OC(C)=O)N1

ion formed,atom,proton affinity (kJ/mol)
COC1CCCC(OC(C)=O)[NH2+]1,N,947.8

## COC1CCCC(S(C)(=O)=O)N1

ion formed,atom,proton affinity (kJ/mol)
COC1CCCC(S(C)(=O)=O)[NH2+]1,N,913.4